Calculated isomers (isolated molecules, 298.15 K, machine-learned potential, ±0.009 eV)

C15H17N5O4:

{"isomer": "C#C[C@H](NC(=O)[C@@H]1N[C@@H]1O)Oc1cc(OCC)c2c(c1)nnn2C", "delta_h_relative_to_the_lowest_isomer_listed_ev": 0.119}
{"isomer": "C#C[C@H](NC(=O)[C@H]1N[C@H]1O)Oc1cc(OCC)c2c(c1)nnn2C", "delta_h_relative_to_the_lowest_isomer_listed_ev": 0.094}
{"isomer": "C#C[C@H](NC(=O)[C@@H]1N[C@H]1O)Oc1cc(OCC)c2c(c1)nnn2C", "delta_h_relative_to_the_lowest_isomer_listed_ev": 0.082}
{"isomer": "C#C[C@H](NC(=O)[C@H]1N[C@@H]1O)Oc1cc(OCC)c2c(c1)nnn2C", "delta_h_relative_to_the_lowest_isomer_listed_ev": 0.000}

C7H6BrF3:

{"isomer": "FC(F)(F)[C@@H]1C=C[C@H](Br)C=C1", "delta_h_relative_to_the_lowest_isomer_listed_ev": 0.021}
{"isomer": "FC(F)(F)[C@@H]1C=C[C@@H](Br)C=C1", "delta_h_relative_to_the_lowest_isomer_listed_ev": 0.000}

C4H7FO3S:

{"isomer": "C[S@](=O)[C@H](CF)C(=O)O", "delta_h_relative_to_the_lowest_isomer_listed_ev": 0.009}
{"isomer": "C[S@](=O)[C@@H](CF)C(=O)O", "delta_h_relative_to_the_lowest_isomer_listed_ev": 0.000}